Calculated isomers (isolated molecules, 298.15 K):

**C13H15N4OP (±0.8 kcal/mol)**

isomer	enthalpy above the lowest of these (kcal/mol)
CP(C)c1nccc(N)c1NC(=O)c1cccnc1	0.0
Cc1ccc(NC(=O)c2ccnnn2)cc1P(C)C	42.1

**C14H16ClNO4S (±0.9 kcal/mol)**

isomer	enthalpy above the lowest of these (kcal/mol)
O=C(O)[C@H]1C[C@H](S(=O)(=O)c2ccc3c(c2)CCN3)C[C@H]1Cl	0.0
C[C@H](CS(=O)(=O)c1ccco1)[C@H]1Cc2nocc2C[C@H]1Cl	67.1

**C3H7N2P (±0.3 kcal/mol)**

isomer	enthalpy above the lowest of these (kcal/mol)
N#CC[P@H]CN	0.0
CP(C)C=[N+]=[N-]	19.8

**C6H12O3 (±0.19 kcal/mol)**

isomer	enthalpy above the lowest of these (kcal/mol)
COC[C@H](O)C[C@H]1CO1	0.0
COC[C@H](O)C[C@@H]1CO1	0.2

**C9H14O2 (±0.2 kcal/mol)**

isomer	enthalpy above the lowest of these (kcal/mol)
O=C(O)C[C@H]1C[C@@H]1C1CCC1	0.0
O=C(O)C[C@H]1C[C@H]1C1CCC1	0.9

**C9H11NO2 (±0.2 kcal/mol)**

isomer	enthalpy above the lowest of these (kcal/mol)
COC/C=C/C=N/c1ccco1	0.0
COC/C=C\C=N\c1ccco1	2.1
COC/C=C/C=N\c1ccco1	4.2
COC/C=C\C=N/c1ccco1	6.4

**C8H12O5 (±0.2 kcal/mol)**

isomer	enthalpy above the lowest of these (kcal/mol)
COC(=O)/C(O)=C/C(=O)CCCO	0.0
COC(=O)/C(O)=C\C(=O)CCCO	7.4

**C6H13BN4O2 (±0.2 kcal/mol)**

isomer	enthalpy above the lowest of these (kcal/mol)
N#C[C@H]1NCC[C@H](B(O)O)[C@H]1NN	0.0
N#C[C@H]1NCC[C@H](B(O)O)[C@@H]1NN	1.3
N#C[C@H]1NCC[C@@H](B(O)O)[C@H]1NN	3.6
N#C[C@H]1NCC[C@@H](B(O)O)[C@@H]1NN	5.1